Geometry and vibrations, calculated (gas phase, Å, at the energy minimum)

**O=C[C@H]1N[C@H]1CF, C4H6FNO**

13
O=C[C@H]1N[C@H]1CF C4H6FNO
H -2.263 0.126 -1.245
H 1.612 -1.301 1.275
O -1.996 0.324 0.739
H -0.125 1.275 -1.745
C 0.736 -1.138 0.648
H 0.088 1.301 1.160
N 0.611 1.394 0.289
F 0.587 -2.256 -0.162
C 0.930 0.066 -0.216
H -0.151 -1.047 1.272
C -1.604 0.393 -0.405
C -0.235 0.830 -0.765
H 1.810 0.035 -0.845

Vibrational wavenumbers, cm⁻¹: 68, 152, 204, 283, 289, 433, 491, 750, 803, 829, 945, 950, 1010, 1056, 1074, 1104, 1147, 1205, 1243, 1283, 1312, 1389, 1405, 1424, 1470, 1527, 1757, 2984, 3073, 3132, 3167, 3179, 3450
Zero-point energy: 63.7 kcal/mol
Entropy at 298.15 K (vibrations below 60 cm^-1 counted as 60): 344.0 J/(mol K)
Rotational constants (GHz): 3.868, 2.233, 1.747

**NC(=O)c1coc(Cc2ccc3ccccc3c2)n1, C15H12N2O2**

31
NC(=O)c1coc(Cc2ccc3ccccc3c2)n1 C15H12N2O2
C 1.444 1.300 -0.953
C -0.987 -3.377 0.916
H 2.049 -3.484 3.264
C 0.097 -3.454 1.718
O -1.414 -2.084 0.915
C 1.028 0.642 0.172
C -0.549 -1.431 1.732
N 1.912 -4.409 2.902
H -0.117 0.341 2.737
H 1.712 0.001 0.713
C -1.180 1.579 -0.045
C -1.254 3.773 -3.057
H 2.460 1.190 -1.308
N 0.367 -2.189 2.238
H -1.768 0.254 2.114
C -1.670 3.110 -1.931
C -0.778 2.277 -1.213
H -1.942 4.409 -3.596
H -2.202 1.687 0.300
H -1.533 -4.089 0.330
H -2.687 3.216 -1.575
C 0.554 2.136 -1.676
C 0.073 3.632 -3.518
C -0.725 0.036 1.886
C 0.907 -4.651 2.031
O 0.668 -5.738 1.538
H 0.390 4.159 -4.407
C -0.303 0.781 0.641
H 2.517 -5.164 3.165
H 1.975 2.718 -3.190
C 0.957 2.830 -2.842

Vibrational wavenumbers, cm⁻¹: 16, 21, 37, 76, 111, 136, 157, 180, 224, 241, 276, 307, 339, 391, 400, 406, 477, 488, 509, 522, 551, 587, 624, 640, 645, 666, 698, 745, 750, 770, 778, 783, 809, 832, 839, 874, 888, 906, 926, 968, 971, 987, 987, 998, 1006, 1039, 1100, 1142, 1145, 1159, 1170, 1177, 1191, 1202, 1231, 1271, 1280, 1290, 1324, 1364, 1396, 1398, 1402, 1423, 1470, 1477, 1507, 1550, 1604, 1623, 1624, 1648, 1653, 1683, 1764, 3066, 3120, 3165, 3170, 3174, 3177, 3188, 3193, 3206, 3312, 3603, 3748
Zero-point energy: 151.5 kcal/mol
Entropy at 298.15 K (vibrations below 60 cm^-1 counted as 60): 521.5 J/(mol K)
Rotational constants (GHz): 1.112, 0.155, 0.149

**OC[P@H]Cc1ccncc1, C7H10NOP**

20
OC[P@H]Cc1ccncc1 C7H10NOP
H -0.839 1.794 0.264
H -0.414 1.412 1.941
C -1.354 -2.056 -0.763
H -0.403 -3.369 2.040
P 1.574 1.460 0.570
O 0.529 1.953 -1.966
N -1.116 -3.002 0.148
C -0.592 -2.595 1.307
C -1.094 -0.705 -0.567
H 0.616 2.895 -1.806
C -0.555 -0.288 0.648
C -0.295 -1.271 1.601
H 1.511 2.876 0.586
H -1.303 0.014 -1.348
C -0.230 1.153 0.898
H 1.474 0.233 -1.506
H 0.132 -1.011 2.560
C 1.577 1.292 -1.273
H -1.777 -2.395 -1.700
H 2.559 1.610 -1.633

Vibrational wavenumbers, cm⁻¹: 39, 61, 98, 150, 194, 261, 286, 343, 386, 400, 492, 555, 645, 677, 694, 734, 755, 795, 835, 866, 892, 910, 958, 983, 1005, 1008, 1054, 1092, 1096, 1140, 1191, 1218, 1240, 1264, 1273, 1322, 1370, 1393, 1447, 1469, 1479, 1531, 1608, 1646, 2372, 3029, 3063, 3108, 3126, 3170, 3172, 3190, 3194, 3835
Zero-point energy: 100.2 kcal/mol
Entropy at 298.15 K (vibrations below 60 cm^-1 counted as 60): 415.7 J/(mol K)
Rotational constants (GHz): 2.174, 0.728, 0.613

**CC(C)CN(C)[C@]1([C@H](C)[C@H]2COCc3cccnc32)CS1, C17H26N2OS**

47
CC(C)CN(C)[C@]1([C@H](C)[C@H]2COCc3cccnc32)CS1 C17H26N2OS
H -1.092 1.123 0.324
H -2.014 -3.209 3.161
C -0.432 1.288 -3.424
H -0.028 1.165 3.226
C -1.383 2.214 -2.712
C -0.029 -1.459 2.454
H 2.001 -1.150 -5.036
C 1.926 -1.866 0.459
C -1.676 -2.537 3.953
H 0.864 0.539 -6.461
C 0.849 0.767 2.719
C 0.058 0.146 -1.221
H -0.201 -0.905 -1.060
H 2.131 -2.080 -0.583
H 0.896 2.387 0.311
C 1.450 -0.494 0.762
H -2.083 0.461 2.263
N 0.456 -0.267 1.768
H 2.628 1.992 0.282
C -0.217 1.378 -4.795
H -2.505 -2.396 4.646
C -2.367 -0.525 2.626
C 0.665 0.498 -5.400
H -2.416 1.882 -2.880
H -0.350 -2.175 1.695
H -2.066 0.483 -1.009
C 1.303 -0.446 -4.602
H -2.666 -1.123 1.762
H -3.235 -0.414 3.275
H 2.178 0.020 -1.123
H 0.775 -1.928 3.044
C 1.681 1.881 -0.247
C 1.390 0.403 -0.473
H 1.559 -2.702 1.032
H -0.866 -3.030 4.491
C 0.253 0.306 -2.709
C -1.126 0.990 -0.752
H -1.288 3.226 -3.103
H 1.547 0.367 3.466
C -1.224 -1.204 3.368
S 3.195 -0.882 1.308
H -0.728 2.135 -5.377
H 1.765 2.388 -1.207
O -1.121 2.285 -1.332
H -0.912 -0.566 4.197
H 1.343 1.581 2.202
N 1.110 -0.547 -3.288

Vibrational wavenumbers, cm⁻¹: 20, 32, 46, 66, 79, 97, 126, 133, 148, 166, 194, 205, 211, 224, 237, 249, 260, 271, 287, 348, 349, 361, 372, 386, 406, 434, 438, 440, 456, 474, 507, 534, 559, 592, 628, 687, 698, 743, 746, 783, 799, 818, 842, 847, 891, 908, 928, 937, 944, 948, 960, 971, 985, 995, 1010, 1020, 1028, 1055, 1070, 1074, 1090, 1109, 1123, 1131, 1136, 1148, 1171, 1174, 1196, 1206, 1221, 1225, 1234, 1253, 1257, 1270, 1286, 1295, 1310, 1316, 1333, 1346, 1357, 1375, 1379, 1380, 1405, 1409, 1410, 1413, 1425, 1428, 1460, 1480, 1489, 1491, 1491, 1494, 1496, 1498, 1505, 1508, 1509, 1513, 1515, 1520, 1522, 1625, 1638, 2940, 2968, 2982, 2983, 3025, 3026, 3028, 3038, 3039, 3064, 3064, 3093, 3097, 3100, 3103, 3112, 3114, 3124, 3128, 3130, 3149, 3169, 3173, 3180, 3209, 3228
Zero-point energy: 257.1 kcal/mol
Entropy at 298.15 K (vibrations below 60 cm^-1 counted as 60): 620.8 J/(mol K)
Rotational constants (GHz): 0.465, 0.181, 0.156

**CC(C)CN(C)[C@]1([C@@H](C)[C@H]2COCc3cccnc32)CS1, C17H26N2OS**

47
CC(C)CN(C)[C@]1([C@@H](C)[C@H]2COCc3cccnc32)CS1 C17H26N2OS
H 1.340 -2.214 -1.940
C -1.309 2.033 1.575
H -1.164 1.777 2.626
H -2.623 -1.916 -1.731
C -0.225 -2.308 -0.505
H 2.571 1.497 -2.900
C 3.294 1.138 -0.298
O 1.095 0.144 -3.101
H -1.448 -4.083 -0.795
H -0.514 0.187 -1.816
H -2.514 3.454 0.473
H -0.110 2.767 -0.060
H -1.031 -3.258 -2.302
H 4.537 1.029 1.462
C 0.115 -0.541 -2.341
H -1.321 -0.943 2.741
H 0.780 1.724 1.046
C -2.350 3.145 1.508
C 1.816 -0.729 -0.548
C -0.667 -3.529 -1.310
H 0.126 0.081 2.538
C 1.761 1.090 -2.297
C 3.769 0.556 0.868
C 3.240 -0.670 1.248
H -3.306 2.821 1.918
C -1.855 0.816 0.835
C 0.778 -1.485 -1.346
S -2.874 -2.358 0.686
H -2.019 4.019 2.068
H -2.074 1.136 -0.186
C -0.468 -0.712 2.090
H 3.690 2.085 -0.643
C -1.375 -1.433 0.006
C 0.017 2.499 0.992
H -0.502 -1.088 -3.051
H -2.802 0.508 1.305
H 0.327 -2.671 0.360
N 2.292 -1.308 0.558
H 0.189 -4.187 -1.449
H 0.167 -1.588 2.012
H 0.381 3.383 1.518
N -0.926 -0.309 0.764
H -3.175 -0.439 -0.835
H 1.077 1.913 -2.048
C -2.609 -1.357 -0.806
C 2.306 0.491 -1.027
H 3.594 -1.169 2.141

Vibrational wavenumbers, cm⁻¹: 27, 57, 63, 65, 90, 122, 127, 145, 157, 168, 191, 208, 222, 229, 236, 246, 256, 284, 291, 316, 337, 354, 373, 406, 409, 421, 439, 444, 462, 476, 500, 512, 553, 576, 623, 656, 663, 719, 733, 782, 799, 806, 845, 851, 884, 925, 932, 941, 955, 958, 970, 985, 986, 992, 1002, 1012, 1018, 1048, 1075, 1081, 1096, 1107, 1124, 1128, 1136, 1145, 1166, 1172, 1199, 1208, 1210, 1220, 1251, 1253, 1263, 1276, 1291, 1298, 1306, 1327, 1330, 1337, 1350, 1374, 1378, 1390, 1403, 1407, 1410, 1412, 1419, 1426, 1460, 1478, 1485, 1489, 1492, 1493, 1496, 1500, 1506, 1508, 1511, 1514, 1514, 1518, 1522, 1620, 1639, 2952, 2972, 2980, 3004, 3017, 3022, 3027, 3040, 3040, 3058, 3090, 3092, 3095, 3102, 3107, 3112, 3113, 3115, 3127, 3138, 3144, 3165, 3167, 3170, 3208, 3230
Zero-point energy: 257.1 kcal/mol
Entropy at 298.15 K (vibrations below 60 cm^-1 counted as 60): 615.2 J/(mol K)
Rotational constants (GHz): 0.355, 0.270, 0.214

**C=C(O)COC(F)(F)F, C4H5F3O2**

14
C=C(O)COC(F)(F)F C4H5F3O2
H -1.598 1.144 -0.873
H 0.402 -0.765 1.279
H 1.544 -0.031 0.138
F -0.443 -2.477 -2.024
F 0.160 -2.872 0.007
C 0.488 -0.158 0.378
C -1.150 1.699 -0.067
C 0.266 -2.012 -1.013
H -1.538 2.678 0.173
F 1.555 -2.004 -1.370
C -0.135 1.178 0.614
O 0.517 1.777 1.652
H 0.122 2.636 1.813
O -0.189 -0.793 -0.707

Vibrational wavenumbers, cm⁻¹: 17, 65, 137, 141, 259, 356, 376, 438, 481, 484, 493, 625, 637, 690, 734, 836, 898, 925, 987, 1050, 1118, 1188, 1195, 1273, 1276, 1321, 1364, 1440, 1477, 1517, 1736, 3060, 3110, 3170, 3282, 3840
Zero-point energy: 60.0 kcal/mol
Entropy at 298.15 K (vibrations below 60 cm^-1 counted as 60): 391.5 J/(mol K)
Rotational constants (GHz): 3.583, 0.845, 0.779